Computed positions (nm), a relaxed molecule. Atoms in the order of the SMILES, hydrogens last

Positions:
C1 0.0635 -0.0490 -0.2296
C2 -0.0548 -0.0569 -0.1681
C3 -0.1205 0.0609 -0.1083
C4 -0.0802 0.1326 -0.0021
C5 0.0338 0.1144 0.0863
C6 0.0578 0.1938 0.1960
C7 0.1712 0.1542 0.2715
C8 0.2321 0.0444 0.2181
S9 0.1533 -0.0103 0.0760
C10 -0.1310 -0.1868 -0.1575
N11 -0.1480 -0.2360 -0.0208
H12 0.1172 0.0446 -0.2366
H13 0.1089 -0.1366 -0.2740
H14 -0.2146 0.0901 -0.1540
H15 -0.1424 0.2164 0.0270
H16 -0.0056 0.2775 0.2212
H17 0.2055 0.2045 0.3605
H18 0.3198 -0.0068 0.2538
H19 -0.0800 -0.2634 -0.2158
H20 -0.2305 -0.1742 -0.2007
H21 -0.1979 -0.1671 0.0343
H22 -0.0572 -0.2461 0.0228

SMILES: C=C(/C=C\c1cccs1)CN